Calculated positions (Å) and forces (eV/Å, ±0.009), distorted molecules. Atoms in the order of the SMILES, hydrogens last

## Cc1cccc(-c2ccc([N+](=O)[O-])cc2)c1

Energy above the relaxed shape: 3.116 eV

atom x y z Fx Fy Fz
C1 0.744 0.468 -4.159 -0.525 -1.796 2.899
C2 -0.232 0.354 -2.929 2.018 -0.228 0.122
C3 -1.588 0.425 -3.112 -1.253 0.534 -1.893
C4 -2.437 0.336 -2.019 -3.457 1.638 -2.493
C5 -1.989 0.223 -0.755 -5.916 -0.429 1.291
C6 -0.736 0.129 -0.597 10.303 -1.027 5.269
C7 -0.010 -0.022 0.877 -0.764 -1.756 -3.627
C8 -0.555 0.565 1.973 -4.647 2.954 -5.389
C9 -0.109 0.353 3.139 2.597 0.019 9.568
C10 1.006 -0.492 3.430 -1.683 1.364 -3.965
N11 1.584 -0.680 4.667 -8.087 6.211 4.402
O12 2.418 -1.411 4.798 7.289 -5.747 0.952
O13 0.989 -0.077 5.700 1.439 -1.053 -2.878
C14 1.584 -1.108 2.332 -0.166 -0.319 0.305
C15 1.058 -0.915 1.074 -0.189 -0.085 -2.583
C16 0.224 0.158 -1.582 0.330 0.570 -3.754
H17 0.237 0.089 -5.007 -0.241 -0.772 -0.850
H18 1.666 -0.100 -3.898 -0.616 0.385 -0.573
H19 0.979 1.454 -4.389 0.529 1.838 -0.053
H20 -1.994 0.618 -4.173 0.510 -0.390 1.896
H21 -3.524 0.613 -2.177 1.278 -0.897 0.077
H22 -2.645 0.060 0.109 0.002 0.471 -0.519
H23 -1.457 1.254 1.781 1.485 -1.035 0.576
H24 -0.506 0.903 4.056 0.363 -0.888 -1.392
H25 2.366 -1.807 2.468 0.742 -0.426 0.133
H26 1.458 -1.473 0.156 -0.482 0.830 1.681
H27 1.324 0.085 -1.516 -0.860 0.035 0.798

## N#C/C=C/C#N

Energy above the relaxed shape: 1.270 eV

atom x y z Fx Fy Fz
N1 2.528 -0.327 -1.568 -0.029 0.047 0.030
C2 1.606 0.002 -0.949 -0.257 -0.287 0.086
C3 0.477 0.432 -0.189 4.325 5.161 -1.463
C4 -0.487 -0.222 0.242 -1.790 -10.541 -1.175
C5 -1.606 -0.002 0.949 -2.323 2.036 1.808
N6 -2.530 0.328 1.566 -0.234 -0.311 0.071
H7 0.422 1.480 0.065 0.594 0.441 -0.257
H8 -0.420 -1.480 -0.064 -0.285 3.455 0.898

## O=[N+]([O-])c1ccc(CO[SiH2][C@H]2CO2)cc1

Energy above the relaxed shape: 0.566 eV

atom x y z Fx Fy Fz
O1 -2.497 -3.268 -2.489 0.918 -0.878 -1.148
N2 -2.988 -2.543 -1.680 -2.613 0.631 1.912
O3 -4.135 -2.726 -1.184 1.667 0.414 -0.619
C4 -2.242 -1.362 -1.213 0.875 -0.512 -0.672
C5 -0.932 -1.196 -1.710 -1.627 -0.178 0.523
C6 -0.233 -0.097 -1.274 -0.331 0.403 0.319
C7 -0.795 0.801 -0.373 -1.794 0.163 0.419
C8 -0.054 1.993 0.115 0.315 1.119 -0.276
O9 0.248 1.844 1.499 -0.680 1.196 -0.394
Si10 1.307 0.821 2.110 0.890 -1.834 -0.312
C11 2.960 0.887 1.227 -0.347 -0.443 -0.593
C12 3.670 -0.310 0.745 -5.189 -2.048 1.387
O13 2.894 0.410 -0.193 0.096 0.290 0.568
C14 -2.126 0.621 0.122 1.646 -1.488 -1.820
C15 -2.843 -0.498 -0.324 0.005 0.743 0.893
H16 -0.548 -1.914 -2.404 0.189 -0.150 -0.201
H17 0.742 0.093 -1.642 0.839 0.084 -0.178
H18 -0.642 2.942 0.003 0.293 -0.934 0.217
H19 0.862 2.147 -0.473 -0.102 -0.165 0.236
H20 1.479 1.123 3.513 -0.015 0.186 0.472
H21 0.872 -0.596 1.896 0.032 0.293 0.165
H22 3.555 1.764 1.321 0.511 0.645 -0.066
H23 3.223 -1.334 1.046 0.727 1.679 -0.563
H24 4.652 -0.329 0.612 4.058 0.245 -0.626
H25 -2.548 1.314 0.792 -0.381 0.640 0.685
H26 -3.824 -0.695 0.085 0.018 -0.100 -0.326